# Calculated geometry (isolated molecules, Å, at the energy minimum)

## C#Cc1nc(Cl)c[nH]1, C5H3ClN2

Rotational constants (GHz): 6.025, 0.945, 0.817

11
C#Cc1nc(Cl)c[nH]1
Cl -3.36 -0.95 0.33
C -1.44 0.82 -0.54
H -2.03 1.59 -1.00
C -1.78 -0.35 0.09
H 0.53 1.57 -0.84
C 2.88 -0.75 0.59
N -0.07 0.85 -0.48
C 1.71 -0.54 0.40
C 0.34 -0.27 0.17
H 3.91 -0.95 0.76
N -0.69 -1.02 0.53

## C#Cc1nc(N(C)C)c[nH]1, C7H9N3

Rotational constants (GHz): 3.657, 0.787, 0.659

19
C#Cc1nc(N(C)C)c[nH]1
C 1.13 0.91 0.07
N 0.19 -1.14 -0.05
H -3.24 0.27 -0.91
H 3.21 -4.35 1.28
H -0.53 2.58 -1.24
H -2.61 0.14 0.75
C 2.70 -3.46 1.02
C 2.11 -2.45 0.72
H 1.36 1.96 0.05
H -1.35 2.49 0.34
C -2.39 -0.05 -0.31
N -1.21 0.67 -0.76
H 2.99 0.13 0.76
H -2.23 -1.12 -0.44
N 2.05 -0.04 0.45
C 1.44 -1.25 0.38
C -1.35 2.11 -0.70
C -0.01 0.20 -0.25
H -2.28 2.39 -1.17

## C#Cc1nc(NC(C)=O)c[nH]1, C7H7N3O

Rotational constants (GHz): 4.357, 0.526, 0.471

18
C#Cc1nc(NC(C)=O)c[nH]1
C -1.39 1.39 -1.06
H -1.61 -1.49 0.40
N 1.16 -0.36 0.44
C -1.29 -0.56 -0.02
H 3.04 -2.80 1.39
N -2.12 0.32 -0.67
H -3.11 0.20 -0.83
C -1.95 2.48 -1.77
H 2.79 -1.62 2.68
N -0.12 1.25 -0.70
C -2.46 3.39 -2.37
H -2.90 4.21 -2.89
C 1.36 -1.53 1.11
C -0.06 0.05 -0.06
H 3.50 -1.10 1.14
O 0.46 -2.32 1.32
C 2.77 -1.76 1.60
H 1.93 0.27 0.28